Geometry and vibrations, computed (isolated molecules, Å, at the energy minimum):

**O=C(CO)C(=O)CO, C4H6O4**

Frequencies (harmonic, cm-1): 46, 93, 119, 146, 281, 291, 341, 349, 351, 411, 517, 571, 764, 850, 928, 933, 1042, 1131, 1148, 1242, 1242, 1255, 1310, 1345, 1452, 1468, 1482, 1483, 1760, 1770, 3027, 3027, 3057, 3057, 3751, 3754
Zero-point energy: 274 kJ/mol
Entropy at 298.15 K (vibrations below 60 cm^-1 counted as 60): 380.2 J/(mol K)
Rotational constants (GHz): 5.296, 1.110, 0.929

14
O=C(CO)C(=O)CO
O 0.8849 2.3022 -1.8452
H 0.7097 2.2588 0.2106
H -1.9508 -1.3000 0.4044
O -0.8679 -2.3115 1.8405
C 0.9535 1.6087 -0.6347
C 0.0053 0.4431 -0.6218
H -0.6244 -2.2705 -0.2074
O -0.7069 0.1831 -1.5659
H 0.2249 1.8538 -2.3876
H -0.2537 -1.8249 2.4037
C -0.9306 -1.6281 0.6238
O 0.6311 -0.1231 1.5989
C -0.0382 -0.4193 0.6341
H 1.9631 1.2276 -0.4534

**O=C(Cc1ccccc1)C(=O)C(F)(F)F, C10H7F3O2**

Frequencies (harmonic, cm-1): 18, 22, 39, 69, 90, 149, 183, 211, 280, 299, 357, 392, 409, 426, 472, 514, 527, 584, 600, 626, 635, 710, 754, 761, 786, 859, 861, 920, 940, 985, 991, 1010, 1020, 1051, 1100, 1147, 1176, 1202, 1217, 1219, 1246, 1261, 1301, 1334, 1357, 1368, 1470, 1490, 1533, 1635, 1652, 1773, 1800, 3078, 3142, 3176, 3183, 3192, 3202, 3212
Zero-point energy: 401 kJ/mol
Entropy at 298.15 K (vibrations below 60 cm^-1 counted as 60): 483.0 J/(mol K)
Rotational constants (GHz): 1.109, 0.363, 0.347

22
O=C(Cc1ccccc1)C(=O)C(F)(F)F
C 0.6763 -0.8706 -0.1248
H -0.9829 -2.1564 0.3187
H 3.9469 0.9677 0.8314
C 1.0774 -0.7964 1.2068
C 2.6323 0.3936 -0.7663
O -1.9853 -0.2380 -1.9914
H 1.1430 -0.3094 -2.1434
F -2.1482 2.3743 -0.7516
O -2.1871 -0.1513 1.4386
H 2.5589 -0.0905 2.5852
H 3.2327 0.8568 -1.5361
F -3.2316 2.2453 1.1038
C 2.2540 -0.1387 1.5497
H 0.4653 -1.2505 1.9743
C 1.4575 -0.2641 -1.1086
C -2.2249 0.2648 0.3135
C -2.9362 1.5986 -0.0125
F -4.0652 1.3722 -0.6780
H -0.4747 -2.1928 -1.3884
C -0.6126 -1.5609 -0.5139
C 3.0332 0.4563 0.5645
C -1.6288 -0.5099 -0.8716

**O=C(Cc1ccccc1)C(=O)c1ccccc1, C15H12O2**

Frequencies (harmonic, cm-1): 15, 22, 31, 59, 82, 135, 159, 184, 264, 283, 342, 378, 407, 410, 429, 456, 482, 551, 577, 623, 628, 645, 696, 710, 713, 739, 769, 804, 861, 863, 866, 907, 940, 955, 976, 990, 999, 1008, 1015, 1017, 1019, 1048, 1050, 1095, 1105, 1132, 1174, 1176, 1198, 1201, 1213, 1228, 1296, 1323, 1332, 1342, 1358, 1365, 1470, 1484, 1489, 1529, 1532, 1629, 1633, 1647, 1651, 1719, 1763, 3074, 3139, 3172, 3179, 3185, 3188, 3196, 3198, 3204, 3208, 3211, 3218
Zero-point energy: 600 kJ/mol
Entropy at 298.15 K (vibrations below 60 cm^-1 counted as 60): 502.4 J/(mol K)
Rotational constants (GHz): 0.716, 0.336, 0.299

29
O=C(Cc1ccccc1)C(=O)c1ccccc1
H -0.0898 2.9201 -2.5974
H -2.9952 0.9841 1.6133
H -0.0538 -2.9715 -1.9588
C -0.2624 2.7711 -1.5408
C 0.2059 -1.9137 -0.1187
H 3.0521 -1.8386 1.7187
C -1.1654 -1.3607 -0.1877
C -2.4870 0.6567 0.7091
C -0.7169 2.3834 1.1714
H -3.2151 0.4590 -0.0762
H 0.8280 3.8359 1.4837
C 0.4827 3.4810 -0.6062
O -1.6401 -1.0878 2.1357
C 1.0792 -1.5896 0.9206
O -1.8861 -1.4865 -1.1593
C 0.2538 3.2853 0.7520
H -1.8097 1.3116 -1.8475
C 1.9252 -3.2497 -1.1534
C 2.7961 -2.9235 -0.1153
C -1.7542 -0.6245 1.0245
C 0.6361 -2.7418 -1.1593
C -1.2342 1.8693 -1.1202
C 2.3750 -2.0925 0.9160
H 1.2353 4.1846 -0.9329
H -0.8951 2.2307 2.2284
H 3.8030 -3.3168 -0.1130
H 2.2561 -3.8952 -1.9543
C -1.4741 1.6736 0.2388
H 0.7506 -0.9537 1.7289

**O=C(Cl)C(=O)Br, C2BrClO2**

Frequencies (harmonic, cm-1): 21, 178, 246, 369, 371, 471, 604, 704, 742, 1076, 1812, 1842
Zero-point energy: 50 kJ/mol
Entropy at 298.15 K (vibrations below 60 cm^-1 counted as 60): 346.0 J/(mol K)
Rotational constants (GHz): 4.906, 0.961, 0.804

6
O=C(Cl)C(=O)Br
O -1.5441 -0.7072 0.3531
C -0.4002 -0.6749 0.0563
Br -0.6127 2.1845 0.3138
C 0.4292 0.6270 -0.0672
Cl 0.5551 -2.0871 -0.2948
O 1.5726 0.6577 -0.3611

**O=C(Cl)C(=O)C(F)F, C3HClF2O2**

Frequencies (harmonic, cm-1): 35, 64, 150, 205, 298, 315, 438, 458, 559, 573, 720, 820, 910, 1122, 1173, 1213, 1378, 1418, 1796, 1825, 3119
Zero-point energy: 111 kJ/mol
Entropy at 298.15 K (vibrations below 60 cm^-1 counted as 60): 374.5 J/(mol K)
Rotational constants (GHz): 3.380, 1.058, 0.889

9
O=C(Cl)C(=O)C(F)F
O 0.5985 -0.0930 1.8904
F -0.3680 1.8227 -0.2664
C 0.3942 0.8222 -0.7717
O -0.7119 -1.3022 -1.0508
H 1.4169 0.9486 -0.4228
Cl -1.2753 -1.8934 1.8212
F 0.3572 0.8856 -2.1069
C -0.2386 -0.4965 -0.3071
C -0.1730 -0.6940 1.2140

**O=C(Cl)C(=O)Cc1ccccc1, C9H7ClO2**

Frequencies (harmonic, cm-1): 23, 25, 61, 85, 186, 213, 290, 374, 388, 410, 454, 477, 547, 573, 599, 628, 708, 738, 771, 849, 861, 906, 941, 966, 991, 1009, 1020, 1051, 1099, 1140, 1175, 1202, 1219, 1258, 1303, 1336, 1366, 1473, 1490, 1533, 1635, 1652, 1783, 1809, 3080, 3145, 3176, 3184, 3193, 3202, 3211
Zero-point energy: 364 kJ/mol
Entropy at 298.15 K (vibrations below 60 cm^-1 counted as 60): 436.4 J/(mol K)
Rotational constants (GHz): 1.483, 0.490, 0.459

19
O=C(Cl)C(=O)Cc1ccccc1
O 2.2011 0.9595 -2.0762
C 1.7742 1.1223 -0.9659
O 0.9958 2.7993 0.5822
H 0.4528 -1.6428 -1.5233
H 2.4206 -0.7215 -0.1855
C 1.1747 2.4862 -0.5498
C -2.2992 -1.3715 0.4373
H -1.8662 -2.4727 -1.3553
C -1.8023 -0.4888 1.3890
H -2.4309 -0.1605 2.2044
H -0.1122 0.6725 2.0293
Cl 0.8242 3.5450 -1.8981
C -0.1798 -1.3226 -0.7053
C -1.4856 -1.7872 -0.6117
H 2.0746 0.5084 1.0560
C 0.3263 -0.4425 0.2513
C 1.7418 0.0728 0.1160
C -0.4954 -0.0226 1.2947
H -3.3146 -1.7335 0.5111